Bond lengths and angles of CCSc1nc(C)co1, calculated (gas phase, atoms numbered as in the SMILES, hydrogens last):

bond: length (Å)
C1-C2: 1.517
C2-S3: 1.810
S3-C4: 1.736
C4:N5: 1.293
N5:C6: 1.399
C6-C7: 1.485
C6:C8: 1.348
C8:O9: 1.377
O9:C4: 1.350
C1-H10: 1.088
C1-H11: 1.087
C1-H12: 1.090
C2-H13: 1.089
C2-H14: 1.087
C7-H15: 1.089
C7-H16: 1.087
C7-H17: 1.089
C8-H18: 1.073

angle: value (degrees)
C1-C2-S3: 113.6
C2-S3-C4: 98.6
S3-C4-N5: 129.3
S3-C4-O9: 115.6
N5-C4-O9: 115.1
C4-N5-C6: 104.1
N5-C6-C7: 121.3
N5-C6-C8: 108.6
C7-C6-C8: 130.1
C6-C8-O9: 108.4
C8-O9-C4: 103.7